Bonds broken and formed (computed, gas phase, 298.15 K, bond dissociation enthalpies in kJ/mol, from a machine-learned potential, ±2 kJ/mol):

CC(=O)Nc1cc(O)nc(Br)c1 + CCl -> CNC(C)=O + Oc1cc(Cl)cc(Br)n1
Broken: N-C in CC(=O)Nc1cc(O)nc(Br)c1 465, C-Cl in CCl 350
Formed: N-C in CNC(C)=O 394, C-Cl in Oc1cc(Cl)cc(Br)n1 402
ΔH = 815 - 796 = 19 kJ/mol